Relaxed molecules: computed positions (bohr); atoms in the order of the SMILES, hydrogens last

## C=C[C@@H](C#N)C[C@@H](C=C)Oc1ccccc1

| atom | x (bohr) | y (bohr) | z (bohr) |
| --- | --- | --- | --- |
| C1 | 5.970 | 7.091 | -0.597 |
| C2 | 3.684 | 6.139 | -1.029 |
| C3 | 2.876 | 3.460 | -0.510 |
| C4 | 4.977 | 1.913 | 0.419 |
| N5 | 6.613 | 0.705 | 1.217 |
| C6 | 0.676 | 3.388 | 1.385 |
| C7 | -0.416 | 0.751 | 1.746 |
| C8 | -2.410 | 0.773 | 3.763 |
| C9 | -4.856 | 0.371 | 3.352 |
| O10 | -1.371 | 0.025 | -0.655 |
| C11 | -1.640 | -2.491 | -1.176 |
| C12 | -2.281 | -3.058 | -3.669 |
| C13 | -2.588 | -5.553 | -4.403 |
| C14 | -2.262 | -7.505 | -2.667 |
| C15 | -1.638 | -6.920 | -0.189 |
| C16 | -1.330 | -4.422 | 0.581 |
| H17 | 6.373 | 9.048 | -1.007 |
| H18 | 7.484 | 5.945 | 0.162 |
| H19 | 2.202 | 7.326 | -1.793 |
| H20 | 2.210 | 2.602 | -2.267 |
| H21 | 1.314 | 4.123 | 3.203 |
| H22 | -0.824 | 4.621 | 0.697 |
| H23 | 1.113 | -0.536 | 2.291 |
| H24 | -1.729 | 1.193 | 5.650 |
| H25 | -5.558 | -0.060 | 1.483 |
| H26 | -6.202 | 0.451 | 4.884 |
| H27 | -2.515 | -1.523 | -4.994 |
| H28 | -3.081 | -5.976 | -6.341 |
| H29 | -2.498 | -9.447 | -3.240 |
| H30 | -1.390 | -8.415 | 1.182 |
| H31 | -0.891 | -4.012 | 2.530 |

Angles: C1–C2–C3 126°, C2–C3–C4 112°, C2–C3–C6 111°, C4–C3–C6 110°, C3–C4–N5 178°, C3–C6–C7 113°, C6–C7–C8 110°, C6–C7–O10 106°, C8–C7–O10 113°, C7–C8–C9 125°, C7–O10–C11 119°, O10–C11–C12 115°, O10–C11–C16 125°, C12–C11–C16 120°, C11–C12–C13 120°, C12–C13–C14 120°, C13–C14–C15 119°, C14–C15–C16 121°, C11–C16–C15 119°

## C=C[C@@H](S/C=C\C1CC1)C(C)C

| atom | x (bohr) | y (bohr) | z (bohr) |
| --- | --- | --- | --- |
| C1 | 1.892 | -3.965 | 2.219 |
| C2 | 2.810 | -2.837 | 0.163 |
| C3 | 1.453 | -0.813 | -1.250 |
| S4 | 3.133 | 2.195 | -0.787 |
| C5 | 2.978 | 2.519 | 2.525 |
| C6 | 0.835 | 2.845 | 3.831 |
| C7 | -1.717 | 3.056 | 2.764 |
| C8 | -3.771 | 4.225 | 4.353 |
| C9 | -3.803 | 1.439 | 3.873 |
| C10 | 1.296 | -1.328 | -4.100 |
| C11 | -0.173 | 0.728 | -5.485 |
| C12 | 0.066 | -3.892 | -4.570 |
| H13 | 2.952 | -5.402 | 3.209 |
| H14 | 0.055 | -3.459 | 2.962 |
| H15 | 4.667 | -3.338 | -0.549 |
| H16 | -0.455 | -0.599 | -0.492 |
| H17 | 4.763 | 2.416 | 3.514 |
| H18 | 0.978 | 2.942 | 5.876 |
| H19 | -1.801 | 3.398 | 0.751 |
| H20 | -3.249 | 4.863 | 6.221 |
| H21 | -5.152 | 5.383 | 3.401 |
| H22 | -3.297 | 0.199 | 5.414 |
| H23 | -5.203 | 0.697 | 2.588 |
| H24 | 3.230 | -1.377 | -4.832 |
| H25 | -0.293 | 0.288 | -7.493 |
| H26 | 0.694 | 2.581 | -5.279 |
| H27 | -2.098 | 0.842 | -4.747 |
| H28 | 1.118 | -5.426 | -3.695 |
| H29 | -1.848 | -3.919 | -3.795 |
| H30 | -0.065 | -4.261 | -6.592 |

Angles: C1–C2–C3 124°, C2–C3–S4 109°, C2–C3–C10 113°, S4–C3–C10 108°, C3–S4–C5 101°, S4–C5–C6 124°, C5–C6–C7 126°, C6–C7–C8 119°, C6–C7–C9 119°, C8–C7–C9 59°, C7–C8–C9 61°, C7–C9–C8 60°, C3–C10–C11 112°, C3–C10–C12 110°, C11–C10–C12 110°